# Heats of reaction (computed, gas phase, 298.15 K, ±0.9 kcal/mol)

reaction	type	ΔH (kcal/mol)	Gibbs energy of reaction (kcal/mol)
CC(=O)c1ccc2ccc(C(C)C)nc2c1 + NO -> CC(=NO)c1ccc2ccc(C(C)C)nc2c1 + O	oxime formation	-10.4	-8.7
CC(=O)c1ccc2ccc(C(N)=O)nc2c1 + NO -> CC(=NO)c1ccc2ccc(C(N)=O)nc2c1 + O	oxime formation	-10.7	-9.1
CC(=O)c1ccc2ccc(C3CC3)nc2c1 + NO -> CC(=NO)c1ccc2ccc(C3CC3)nc2c1 + O	oxime formation	-10.3	-8.7